Computed conformers (gas phase, atoms numbered as in the SMILES, hydrogens last, ±0.4 kJ/mol):

**CS(=O)(=O)/C=N/C(=O)CCCO**

conformer: shape, ΔE (kJ/mol)
- 1: C1-S2-C5-N6 -9°; C5-N6-C7-O8 -84°; N6-C7-C9-C10 -143°; C7-C9-C10-C11 72°; C9-C10-C11-O12 -52°, 0.0
- 2: C1-S2-C5-N6 10°; C5-N6-C7-O8 83°; N6-C7-C9-C10 73°; C7-C9-C10-C11 63°; C9-C10-C11-O12 -65°, 2.7
- 3: C1-S2-C5-N6 11°; C5-N6-C7-O8 70°; N6-C7-C9-C10 57°; C7-C9-C10-C11 70°; C9-C10-C11-O12 -62°, 3.7
- 4: C1-S2-C5-N6 -19°; C5-N6-C7-O8 -57°; N6-C7-C9-C10 -43°; C7-C9-C10-C11 -67°; C9-C10-C11-O12 66°, 4.9
- 5: C1-S2-C5-N6 -6°; C5-N6-C7-O8 -53°; N6-C7-C9-C10 -176°; C7-C9-C10-C11 -179°; C9-C10-C11-O12 -60°, 9.3

**O=C(O)CC(=O)O/N=C/c1ccccc1**

- 1: O1-C2-O3-H16 1°; O1-C2-C4-C5 30°; C2-C4-C5-O6 -118°; C4-C5-O7-N8 -1°; C5-O7-N8-C9 -178°, 0.0
- 2: O1-C2-O3-H16 -177°; O1-C2-C4-C5 164°; C2-C4-C5-O6 21°; C4-C5-O7-N8 -175°; C5-O7-N8-C9 -175°; hydrogen bond O3-H···O6 1.76 Å, 0.2
- 3: O1-C2-O3-H16 -180°; O1-C2-C4-C5 179°; C2-C4-C5-O6 1°; C4-C5-O7-N8 -180°; C5-O7-N8-C9 180°; hydrogen bond O3-H···O6 1.75 Å, 0.5
- 4: O1-C2-O3-H16 -179°; O1-C2-C4-C5 179°; C2-C4-C5-O6 0°; C4-C5-O7-N8 0°; C5-O7-N8-C9 -179°; hydrogen bond O3-H···O6 1.73 Å, 1.1
- 5: O1-C2-O3-H16 -4°; O1-C2-C4-C5 98°; C2-C4-C5-O6 1°; C4-C5-O7-N8 -1°; C5-O7-N8-C9 179°, 4.6

**O=C(O)CC(=O)O/N=C\c1ccccc1**

- 1: O1-C2-O3-H16 -1°; O1-C2-C4-C5 -19°; C2-C4-C5-O6 114°; C4-C5-O7-N8 -1°; C5-O7-N8-C9 176°, 0.0
- 2: O1-C2-O3-H16 -179°; O1-C2-C4-C5 177°; C2-C4-C5-O6 2°; C4-C5-O7-N8 -2°; C5-O7-N8-C9 179°; hydrogen bond O3-H···O6 1.73 Å, 1.1

**COC[C@@H](OCO)c1ncc(SC)nn1**

- 1: C1-O2-C3-C4 -177°; O2-C3-C4-O5 74°; C3-C4-O5-C6 -91°; C4-O5-C6-O7 87°; O5-C6-O7-H24 -59°; hydrogen bond O7-H···O2 1.87 Å, 0.0
- 2: C1-O2-C3-C4 -179°; O2-C3-C4-O5 77°; C3-C4-O5-C6 -85°; C4-O5-C6-O7 86°; O5-C6-O7-H24 -64°; hydrogen bond O7-H···O2 1.88 Å, 1.6
- 3: C1-O2-C3-C4 173°; O2-C3-C4-O5 179°; C3-C4-O5-C6 -150°; C4-O5-C6-O7 -76°; O5-C6-O7-H24 72°; hydrogen bond O7-H···N15 2.14 Å, 1.6
- 4: C1-O2-C3-C4 -176°; O2-C3-C4-O5 70°; C3-C4-O5-C6 -134°; C4-O5-C6-O7 -86°; O5-C6-O7-H24 54°; hydrogen bond O7-H···N9 2.06 Å, 6.1
- 5: C1-O2-C3-C4 174°; O2-C3-C4-O5 179°; C3-C4-O5-C6 -151°; C4-O5-C6-O7 71°; O5-C6-O7-H24 64°, 8.9

**Sc1ccccc1COc1csnn1**

- 1: H15-S1-C2-C3 -147°; C6-C7-C8-O9 114°; C7-C8-O9-C10 -70°; C8-O9-C10-C11 164°, 0.0
- 2: H15-S1-C2-C3 24°; C6-C7-C8-O9 119°; C7-C8-O9-C10 -68°; C8-O9-C10-C11 162°, 2.2
- 3: H15-S1-C2-C3 -130°; C6-C7-C8-O9 56°; C7-C8-O9-C10 71°; C8-O9-C10-C11 -169°, 2.7
- 4: H15-S1-C2-C3 -143°; C6-C7-C8-O9 109°; C7-C8-O9-C10 -180°; C8-O9-C10-C11 180°, 3.9
- 5: H15-S1-C2-C3 27°; C6-C7-C8-O9 117°; C7-C8-O9-C10 170°; C8-O9-C10-C11 -170°, 4.9

**CC(=O)c1n[nH]c(CS[C@@H]2C[C@H](S)CC[C@@H](S(N)(=O)=O)C2)n1**

- 1: C1-C2-C4-N5 174°; N6-C7-C8-S9 42°; C7-C8-S9-C10 66°; C8-S9-C10-C11 29°; C11-C12-S13-H33 -175°; hydrogen bond N6-H···O19 2.27 Å; hydrogen bond N18-H···N5 2.22 Å, 0.0
- 2: C1-C2-C4-N5 -1°; N6-C7-C8-S9 69°; C7-C8-S9-C10 -143°; C8-S9-C10-C11 -165°; C11-C12-S13-H33 -177°; hydrogen bond N6-H···O19 1.91 Å, 10.6
- 3: C1-C2-C4-N5 8°; N6-C7-C8-S9 93°; C7-C8-S9-C10 67°; C8-S9-C10-C11 -153°; C11-C12-S13-H33 -62°; hydrogen bond N18-H···N22 2.26 Å, 13.8
- 4: C1-C2-C4-N5 -179°; N6-C7-C8-S9 73°; C7-C8-S9-C10 -145°; C8-S9-C10-C11 -167°; C11-C12-S13-H33 56°; hydrogen bond N6-H···O19 1.93 Å, 14.8
- 5: C1-C2-C4-N5 -179°; N6-C7-C8-S9 -52°; C7-C8-S9-C10 -45°; C8-S9-C10-C11 -63°; C11-C12-S13-H33 170°, 26.8